**Conformers (computed, isolated molecules, atoms numbered as in the SMILES, hydrogens last, ±0.4 kJ/mol)**

O=C[C@H]1C[C@@H]1B(O)O

{"conformer": "1", "shape": "O1-C2-C3-C4 -36°; C4-C5-B6-O7 -32°; C5-B6-O7-H14 180°; C5-B6-O8-H15 0°", "delta_e_kj_per_mol": 0.00}
{"conformer": "2", "shape": "O1-C2-C3-C4 -30°; C4-C5-B6-O7 154°; C5-B6-O7-H14 180°; C5-B6-O8-H15 2°", "delta_e_kj_per_mol": 8.31}
{"conformer": "3", "shape": "O1-C2-C3-C4 148°; C4-C5-B6-O7 -32°; C5-B6-O7-H14 -180°; C5-B6-O8-H15 180°", "delta_e_kj_per_mol": 10.86}
{"conformer": "4", "shape": "O1-C2-C3-C4 -32°; C4-C5-B6-O7 -31°; C5-B6-O7-H14 180°; C5-B6-O8-H15 180°", "delta_e_kj_per_mol": 12.44}
{"conformer": "5", "shape": "O1-C2-C3-C4 -33°; C4-C5-B6-O7 155°; C5-B6-O7-H14 0°; C5-B6-O8-H15 3°", "delta_e_kj_per_mol": 15.45}

15
O=C[C@H]1C[C@@H]1B(O)O conformer 1, 0.00 kJ/mol
O 1.33 -2.57 -0.31
C 1.68 -1.59 0.31
C 1.06 -0.26 0.15
C 0.62 0.13 -1.24
C -0.43 -0.23 -0.23
B -1.30 0.89 0.40
O -0.73 2.12 0.57
O -2.59 0.73 0.79
H 2.50 -1.66 1.03
H 1.42 0.53 0.80
H 0.82 -0.60 -2.01
H 0.72 1.17 -1.51
H -0.83 -1.23 -0.35
H -1.34 2.75 0.96
H -2.92 -0.16 0.64

15
O=C[C@H]1C[C@@H]1B(O)O conformer 2, 8.31 kJ/mol
O 2.11 1.91 0.76
C 2.16 0.79 0.31
C 1.01 -0.13 0.27
C -0.01 -0.00 1.36
C -0.36 0.49 -0.01
B -1.35 -0.29 -0.92
O -2.04 0.40 -1.87
O -1.56 -1.64 -0.83
H 3.11 0.40 -0.11
H 1.21 -1.11 -0.15
H 0.21 0.75 2.11
H -0.48 -0.91 1.72
H -0.31 1.57 -0.12
H -2.62 -0.17 -2.38
H -1.08 -2.07 -0.13

15
O=C[C@H]1C[C@@H]1B(O)O conformer 3, 10.86 kJ/mol
O -0.36 -3.24 -0.88
C -0.66 -2.08 -0.97
C 0.20 -0.95 -0.59
C 0.05 0.32 -1.38
C -0.52 0.27 0.00
B 0.20 1.02 1.16
O 1.56 1.14 1.09
O -0.57 1.53 2.16
H -1.66 -1.78 -1.37
H 1.17 -1.20 -0.21
H 0.95 0.89 -1.54
H -0.65 0.31 -2.21
H -1.59 0.17 0.06
H 1.97 1.61 1.82
H -0.10 1.99 2.86

15
O=C[C@H]1C[C@@H]1B(O)O conformer 4, 12.44 kJ/mol
O 1.83 -0.88 -2.23
C 1.67 -1.31 -1.11
C 0.97 -0.57 -0.03
C 1.08 0.93 -0.04
C -0.22 0.29 -0.46
B -1.44 0.35 0.49
O -1.20 0.35 1.84
O -2.69 0.39 -0.06
H 2.06 -2.30 -0.83
H 0.90 -1.06 0.93
H 1.69 1.34 -0.83
H 1.11 1.42 0.92
H -0.39 0.27 -1.53
H -1.97 0.38 2.40
H -3.41 0.41 0.56

O=C[C@H]1C[C@H]1[C@H]1CO1

{"conformer": "1", "shape": "O1-C2-C3-C4 148°; C4-C5-C6-C7 -56°", "delta_e_kj_per_mol": 0.00}
{"conformer": "2", "shape": "O1-C2-C3-C4 -22°; C4-C5-C6-C7 -174°", "delta_e_kj_per_mol": 3.71}
{"conformer": "3", "shape": "O1-C2-C3-C4 151°; C4-C5-C6-C7 -176°", "delta_e_kj_per_mol": 6.95}

16
O=C[C@H]1C[C@H]1[C@H]1CO1 conformer 1, 0.00 kJ/mol
O -0.82 -2.91 1.32
C -0.55 -1.75 1.08
C -1.15 -1.00 -0.05
C -1.36 0.49 0.12
C -0.31 0.00 -0.82
C 1.13 0.22 -0.51
C 1.66 1.56 -0.26
O 1.46 0.63 0.81
H 0.16 -1.19 1.70
H -1.88 -1.56 -0.61
H -1.01 0.92 1.05
H -2.27 0.90 -0.28
H -0.54 0.04 -1.88
H 1.82 -0.52 -0.92
H 2.69 1.78 -0.48
H 0.96 2.39 -0.26

16
O=C[C@H]1C[C@H]1[C@H]1CO1 conformer 2, 3.71 kJ/mol
O -0.01 -1.21 -2.10
C -0.21 -0.02 -2.07
C -0.85 0.69 -0.94
C -1.73 -0.09 0.00
C -0.42 0.39 0.50
C 0.68 -0.56 0.78
C 1.92 -0.10 1.39
O 0.93 -0.77 2.18
H 0.10 0.62 -2.91
H -1.11 1.72 -1.14
H -2.64 0.38 0.35
H -1.80 -1.15 -0.22
H -0.43 1.26 1.15
H 0.69 -1.46 0.19
H 2.05 0.95 1.61
H 2.84 -0.66 1.23

16
O=C[C@H]1C[C@H]1[C@H]1CO1 conformer 3, 6.95 kJ/mol
O -2.72 1.31 -0.89
C -1.84 0.48 -0.81
C -1.36 -0.08 0.46
C -0.79 -1.48 0.45
C 0.13 -0.33 0.67
C 1.13 0.05 -0.35
C 2.09 1.12 -0.11
O 2.49 -0.25 -0.01
H -1.36 0.09 -1.72
H -1.92 0.24 1.33
H -0.74 -1.97 -0.51
H -1.04 -2.12 1.28
H 0.47 -0.17 1.69
H 0.88 -0.18 -1.38
H 2.52 1.66 -0.94
H 2.05 1.65 0.84

O=C[C@H]1C[C@@H]1[C@H]1CO1

{"conformer": "1", "shape": "O1-C2-C3-C4 -35°; C4-C5-C6-C7 -115°", "delta_e_kj_per_mol": 0.00}
{"conformer": "2", "shape": "O1-C2-C3-C4 -28°; C4-C5-C6-C7 128°", "delta_e_kj_per_mol": 3.45}
{"conformer": "3", "shape": "O1-C2-C3-C4 -33°; C4-C5-C6-C7 -13°", "delta_e_kj_per_mol": 7.58}
{"conformer": "4", "shape": "O1-C2-C3-C4 -29°; C4-C5-C6-C7 61°", "delta_e_kj_per_mol": 16.78}

16
O=C[C@H]1C[C@@H]1[C@H]1CO1 conformer 1, 0.00 kJ/mol
O -0.42 2.92 -0.50
C 0.23 2.06 -1.05
C 0.59 0.77 -0.41
C 0.86 0.79 1.08
C -0.41 0.20 0.58
C -0.59 -1.27 0.63
C -0.71 -2.09 -0.58
O 0.51 -2.06 0.17
H 0.61 2.21 -2.07
H 1.16 0.07 -1.00
H 0.80 1.76 1.56
H 1.62 0.12 1.43
H -1.30 0.80 0.71
H -1.05 -1.65 1.54
H -1.24 -3.03 -0.54
H -0.66 -1.60 -1.54

16
O=C[C@H]1C[C@@H]1[C@H]1CO1 conformer 2, 3.45 kJ/mol
O -1.06 -1.03 2.63
C -0.83 0.12 2.35
C 0.07 0.54 1.25
C 1.18 -0.41 0.87
C -0.00 -0.30 -0.02
C 0.12 0.40 -1.32
C -0.31 -0.23 -2.56
O -1.10 0.79 -1.94
H -1.30 0.94 2.93
H 0.23 1.60 1.13
H 2.11 0.04 0.55
H 1.27 -1.30 1.48
H -0.72 -1.11 0.03
H 0.90 1.15 -1.37
H -0.74 -1.23 -2.52
H 0.16 0.05 -3.50

16
O=C[C@H]1C[C@@H]1[C@H]1CO1 conformer 3, 7.58 kJ/mol
O 2.42 -1.33 1.47
C 2.09 -0.17 1.35
C 1.02 0.28 0.43
C 0.85 -0.48 -0.87
C -0.15 -0.66 0.21
C -1.51 -0.08 0.12
C -1.90 0.92 -0.87
O -2.32 -0.44 -1.01
H 2.59 0.61 1.94
H 0.81 1.34 0.42
H 0.58 0.10 -1.74
H 1.55 -1.29 -1.03
H -0.07 -1.59 0.76
H -2.07 -0.09 1.05
H -1.19 1.26 -1.61
H -2.70 1.62 -0.62

16
O=C[C@H]1C[C@@H]1[C@H]1CO1 conformer 4, 16.78 kJ/mol
O -2.90 0.20 -1.13
C -2.54 -0.46 -0.18
C -1.12 -0.74 0.12
C -0.15 -0.78 -1.04
C -0.13 0.38 -0.12
C 0.99 0.57 0.86
C 2.37 0.74 0.40
O 1.60 1.86 0.85
H -3.28 -0.90 0.51
H -0.93 -1.39 0.96
H 0.65 -1.50 -0.97
H -0.59 -0.64 -2.01
H -0.57 1.30 -0.49
H 0.83 0.18 1.86
H 3.19 0.47 1.05
H 2.57 0.72 -0.67

O=C[C@H]1C[C@@H]1[C@@H]1CO1

{"conformer": "1", "shape": "O1-C2-C3-C4 -33°; C4-C5-C6-C7 47°", "delta_e_kj_per_mol": 0.00}
{"conformer": "2", "shape": "O1-C2-C3-C4 148°; C4-C5-C6-C7 49°", "delta_e_kj_per_mol": 2.94}
{"conformer": "3", "shape": "O1-C2-C3-C4 -34°; C4-C5-C6-C7 171°", "delta_e_kj_per_mol": 6.36}
{"conformer": "4", "shape": "O1-C2-C3-C4 149°; C4-C5-C6-C7 171°", "delta_e_kj_per_mol": 6.83}
{"conformer": "5", "shape": "O1-C2-C3-C4 -29°; C4-C5-C6-C7 -54°", "delta_e_kj_per_mol": 8.37}

16
O=C[C@H]1C[C@@H]1[C@@H]1CO1 conformer 1, 0.00 kJ/mol
O 0.34 2.24 -2.15
C 0.21 2.38 -0.95
C -0.16 1.28 -0.04
C -1.09 0.21 -0.58
C 0.35 -0.11 -0.40
C 0.78 -1.00 0.71
C 0.10 -2.27 0.98
O -0.12 -1.12 1.81
H 0.38 3.36 -0.48
H -0.24 1.51 1.01
H -1.79 -0.20 0.14
H -1.44 0.37 -1.59
H 0.95 -0.14 -1.29
H 1.82 -0.91 1.01
H -0.74 -2.55 0.36
H 0.64 -3.07 1.46

16
O=C[C@H]1C[C@@H]1[C@@H]1CO1 conformer 2, 2.94 kJ/mol
O -0.70 -2.29 2.68
C -0.60 -1.18 2.20
C -0.55 -0.89 0.76
C -1.15 0.42 0.29
C 0.33 0.27 0.33
C 1.10 0.12 -0.94
C 0.89 1.02 -2.07
O 0.34 -0.30 -2.07
H -0.54 -0.29 2.85
H -0.62 -1.73 0.09
H -1.63 0.39 -0.67
H -1.61 1.05 1.04
H 0.86 0.78 1.12
H 2.06 -0.37 -0.85
H 0.15 1.81 -1.97
H 1.68 1.19 -2.78

16
O=C[C@H]1C[C@@H]1[C@@H]1CO1 conformer 3, 6.36 kJ/mol
O 2.00 -1.93 -1.02
C 1.39 -1.10 -1.65
C 0.14 -0.48 -1.19
C -0.81 -1.35 -0.38
C -0.03 -0.29 0.31
C -0.71 0.94 0.78
C -0.04 1.91 1.63
O -1.00 1.01 2.17
H 1.77 -0.76 -2.63
H -0.30 0.27 -1.83
H -0.49 -2.37 -0.24
H -1.86 -1.19 -0.53
H 0.81 -0.62 0.90
H -1.52 1.29 0.14
H 0.99 1.72 1.93
H -0.34 2.95 1.61

16
O=C[C@H]1C[C@@H]1[C@@H]1CO1 conformer 4, 6.83 kJ/mol
O -1.28 2.50 1.93
C -1.34 1.76 0.98
C -0.78 0.40 0.94
C -1.50 -0.62 0.08
C -0.19 -0.06 -0.38
C 1.02 -0.91 -0.32
C 2.28 -0.48 -0.93
O 1.46 -1.47 -1.56
H -1.83 2.09 0.04
H -0.32 0.06 1.85
H -2.39 -0.29 -0.43
H -1.52 -1.63 0.44
H -0.22 0.65 -1.19
H 1.07 -1.60 0.52
H 2.32 0.47 -1.44
H 3.22 -0.86 -0.54

O=C[C@H]1C[C@H]1CCl

{"conformer": "1", "shape": "O1-C2-C3-C4 -15°; C4-C5-C6-Cl7 150°", "delta_e_kj_per_mol": 0.00}
{"conformer": "2", "shape": "O1-C2-C3-C4 -22°; C4-C5-C6-Cl7 -85°", "delta_e_kj_per_mol": 4.33}
{"conformer": "3", "shape": "O1-C2-C3-C4 143°; C4-C5-C6-Cl7 145°", "delta_e_kj_per_mol": 8.74}
{"conformer": "4", "shape": "O1-C2-C3-C4 152°; C4-C5-C6-Cl7 12°", "delta_e_kj_per_mol": 17.04}

14
O=C[C@H]1C[C@H]1CCl conformer 1, 0.00 kJ/mol
O 1.78 -1.13 0.60
C 0.68 -1.58 0.36
C -0.57 -0.79 0.46
C -0.54 0.51 1.22
C -0.66 0.54 -0.26
C 0.49 1.03 -1.09
Cl 0.50 0.22 -2.68
H 0.56 -2.62 0.02
H -1.48 -1.38 0.47
H -1.41 0.76 1.82
H 0.42 0.76 1.65
H -1.63 0.75 -0.67
H 1.44 0.82 -0.61
H 0.40 2.10 -1.28

14
O=C[C@H]1C[C@H]1CCl conformer 2, 4.33 kJ/mol
O -2.13 -0.38 0.56
C -1.74 0.60 -0.03
C -0.33 1.06 -0.05
C 0.60 0.61 1.06
C 0.80 0.07 -0.31
C 0.50 -1.36 -0.61
Cl 1.91 -2.38 -0.20
H -2.45 1.23 -0.59
H -0.19 2.05 -0.46
H 1.30 1.33 1.44
H 0.15 -0.06 1.78
H 1.62 0.49 -0.88
H -0.34 -1.73 -0.03
H 0.31 -1.52 -1.67

14
O=C[C@H]1C[C@H]1CCl conformer 3, 8.74 kJ/mol
O 1.51 2.24 1.10
C 0.78 1.53 0.45
C 0.10 0.34 1.01
C -1.31 0.04 0.54
C -0.19 -0.86 0.14
C 0.24 -0.91 -1.30
Cl 2.01 -1.14 -1.44
H 0.56 1.76 -0.61
H 0.34 0.15 2.04
H -2.02 -0.30 1.27
H -1.71 0.69 -0.23
H -0.11 -1.81 0.66
H 0.00 0.01 -1.83
H -0.23 -1.74 -1.81

14
O=C[C@H]1C[C@H]1CCl conformer 4, 17.04 kJ/mol
O 1.69 -2.41 -0.06
C 1.29 -1.27 0.11
C -0.09 -0.96 0.52
C -0.35 0.32 1.30
C -0.85 0.20 -0.10
C -0.37 1.03 -1.26
Cl 1.11 1.98 -0.95
H 1.97 -0.42 -0.04
H -0.67 -1.84 0.77
H 0.51 0.96 1.45
H -1.05 0.27 2.11
H -1.91 -0.01 -0.19
H -0.16 0.41 -2.13
H -1.13 1.75 -1.52

O=C[C@H]1C[C@@H]1CCl

{"conformer": "1", "shape": "O1-C2-C3-C4 -28°; C4-C5-C6-Cl7 -148°", "delta_e_kj_per_mol": 0.00}
{"conformer": "2", "shape": "O1-C2-C3-C4 -33°; C4-C5-C6-Cl7 82°", "delta_e_kj_per_mol": 1.77}
{"conformer": "3", "shape": "O1-C2-C3-C4 148°; C4-C5-C6-Cl7 84°", "delta_e_kj_per_mol": 2.37}
{"conformer": "4", "shape": "O1-C2-C3-C4 144°; C4-C5-C6-Cl7 -151°", "delta_e_kj_per_mol": 3.28}

14
O=C[C@H]1C[C@@H]1CCl conformer 1, 0.00 kJ/mol
O 0.34 -1.55 -2.17
C -0.59 -1.41 -1.41
C -0.48 -0.73 -0.11
C 0.87 -0.77 0.58
C 0.41 0.50 -0.06
C -0.01 1.64 0.81
Cl -1.32 2.60 0.04
H -1.60 -1.78 -1.69
H -1.37 -0.71 0.51
H 0.86 -0.83 1.66
H 1.63 -1.33 0.07
H 0.86 0.75 -1.00
H -0.41 1.28 1.76
H 0.81 2.32 1.00

14
O=C[C@H]1C[C@@H]1CCl conformer 2, 1.77 kJ/mol
O -0.46 -0.47 -2.62
C 0.54 -0.10 -2.06
C 0.57 0.33 -0.65
C -0.66 1.02 -0.11
C -0.38 -0.37 0.31
C 0.12 -0.64 1.69
Cl -1.24 -0.70 2.85
H 1.51 -0.08 -2.60
H 1.53 0.64 -0.26
H -1.46 1.18 -0.82
H -0.50 1.81 0.62
H -0.98 -1.14 -0.15
H 0.78 0.14 2.03
H 0.62 -1.60 1.76

14
O=C[C@H]1C[C@@H]1CCl conformer 3, 2.37 kJ/mol
O 1.07 -1.91 -2.29
C 0.91 -0.85 -1.72
C 0.50 -0.71 -0.32
C 1.04 0.48 0.45
C -0.38 0.47 0.02
C -1.46 0.25 1.03
Cl -1.89 1.78 1.85
H 1.08 0.10 -2.25
H 0.34 -1.64 0.22
H 1.72 1.14 -0.06
H 1.25 0.32 1.50
H -0.65 1.12 -0.80
H -2.38 -0.12 0.57
H -1.14 -0.44 1.80

14
O=C[C@H]1C[C@@H]1CCl conformer 4, 3.28 kJ/mol
O 0.02 -3.10 -0.29
C 0.01 -2.06 0.32
C -0.36 -0.76 -0.26
C -1.09 0.21 0.65
C 0.34 0.47 0.30
C 0.65 1.58 -0.65
Cl 2.14 1.24 -1.58
H 0.30 -2.03 1.39
H -0.61 -0.76 -1.31
H -1.85 0.82 0.19
H -1.31 -0.12 1.66
H 1.07 0.29 1.07
H -0.15 1.72 -1.37
H 0.83 2.51 -0.12